Reaction energies (computed, gas phase, 298.15 K, ±0.6 kcal/mol):

| reaction | ΔH (kcal/mol) | ΔG (kcal/mol) | log10 K |
| --- | --- | --- | --- |
| C=Cc1cscc1O + nitric acid, O[N+](=O)[O-] ⇌ C=Cc1c(O)csc1[N+](=O)[O-] + water, O | -26.1 | -24.4 | 17.9 |
| C=Cc1cscc1O + hydrogen chloride, Cl ⇌ Oc1cscc1CCCl | -13.5 | -3.4 | 2.5 |
| C=Cc1cscc1O + hydrogen chloride, Cl ⇌ CC(Cl)c1cscc1O | -15.7 | -4.8 | 3.5 |
| C=Cc1cscc1O + bromine, BrBr ⇌ Oc1cscc1C(Br)CBr | -27.5 | -15.9 | 11.7 |
| C=Cc1cscc1O + hydrogen, [H][H] ⇌ CCc1cscc1O | -28.7 | -20.3 | 14.9 |
| C=Cc1cscc1O + hydrogen bromide, Br ⇌ Oc1cscc1CCBr | -15.7 | -5.5 | 4.0 |
| C=Cc1cscc1O + methane, C ⇌ ethylene, C=C + Cc1cscc1O | 6.3 | 4.9 | -3.6 |
| C=Cc1cscc1O + water, O ⇌ CC(O)c1cscc1O | -12.7 | -0.9 | 0.7 |